Distorted molecules: computed positions (bohr) and forces (hartree/bohr, ±0.00018); atoms in the order of the SMILES, hydrogens last

CN(/C=C/C(N)=O)Cc1ccc([N+](=O)[O-])cc1

Energy above the relaxed shape: 0.0694 hartree

C1: at (-3.076, -1.574, 2.508); force (-0.0359, -0.0057, -0.0020)
N2: at (-3.122, -0.790, -0.114); force (-0.0249, 0.0353, 0.0107)
C3: at (-3.660, 1.817, -0.525); force (0.0410, -0.1401, -0.0916)
C4: at (-4.296, 3.386, 1.095); force (-0.0289, 0.1422, 0.0865)
C5: at (-4.707, 6.146, 0.130); force (-0.0175, -0.0063, -0.0304)
N6: at (-5.365, 7.889, 1.968); force (0.0278, -0.0605, -0.0122)
O7: at (-4.665, 6.753, -2.171); force (0.0058, -0.0161, 0.0550)
C8: at (-1.814, -2.321, -1.976); force (-0.0109, 0.0363, 0.0047)
C9: at (0.958, -2.218, -1.506); force (0.0208, -0.1017, -0.0033)
C10: at (2.352, -0.203, -0.946); force (0.0036, 0.1084, 0.0006)
C11: at (4.951, 0.041, -0.500); force (-0.0043, -0.1237, -0.0211)
C12: at (6.159, -2.423, -0.703); force (-0.0372, 0.0001, 0.0095)
N13: at (8.825, -2.547, -0.083); force (-0.0297, -0.0377, -0.0261)
O14: at (9.851, -0.592, 0.306); force (0.0353, 0.0360, 0.0153)
O15: at (9.765, -4.658, -0.183); force (0.0154, 0.0009, 0.0077)
C16: at (4.856, -4.831, -1.133); force (-0.0078, 0.0675, 0.0190)
C17: at (2.236, -4.649, -1.409); force (0.0182, 0.0271, -0.0113)
H18: at (-4.909, -1.052, 3.576); force (0.0284, -0.0094, -0.0210)
H19: at (-2.798, -3.585, 2.533); force (-0.0065, -0.0120, 0.0015)
H20: at (-1.518, -0.874, 3.536); force (0.0202, 0.0182, 0.0133)
H21: at (-3.657, 2.366, -2.474); force (0.0027, 0.0024, -0.0096)
H22: at (-4.233, 3.130, 3.123); force (-0.0026, -0.0021, -0.0015)
H23: at (-5.908, 9.505, 1.298); force (-0.0139, 0.0327, -0.0022)
H24: at (-5.734, 7.155, 3.672); force (-0.0049, 0.0122, 0.0035)
H25: at (-2.329, -1.488, -3.797); force (0.0041, -0.0036, -0.0014)
H26: at (-2.519, -4.243, -1.939); force (0.0008, -0.0034, 0.0018)
H27: at (1.361, 1.651, -1.030); force (0.0029, -0.0132, 0.0048)
H28: at (6.141, 1.540, -0.084); force (0.0071, 0.0330, 0.0057)
H29: at (5.839, -6.567, -0.846); force (0.0049, -0.0059, -0.0059)
H30: at (1.264, -6.367, -1.756); force (-0.0139, -0.0108, -0.0001)

COc1ccc([C@H](F)CC(C)=O)cc1

Energy above the relaxed shape: 0.0836 hartree

C1: at (4.271, -0.668, 7.293); force (0.0007, -0.0001, 0.0002)
O2: at (1.738, 0.032, 6.806); force (-0.0003, 0.0000, -0.0006)
C3: at (1.147, 0.646, 4.384); force (-0.0007, 0.0000, 0.0009)
C4: at (-1.364, 1.342, 3.963); force (-0.0032, 0.0022, 0.0039)
C5: at (-2.155, 1.999, 1.563); force (0.0097, -0.0046, 0.0230)
C6: at (-0.459, 1.989, -0.464); force (-0.0285, -0.0132, 0.0551)
C7: at (-1.829, 2.446, -2.727); force (0.1652, 0.0652, -0.1327)
F8: at (-3.045, 4.647, -2.960); force (-0.0452, 0.0169, 0.0206)
C9: at (-2.742, 0.449, -4.333); force (-0.0494, -0.0286, 0.0110)
C10: at (-0.993, -1.676, -5.116); force (0.0134, 0.0034, 0.0033)
C11: at (-2.182, -4.240, -5.417); force (-0.0018, 0.0018, -0.0002)
O12: at (1.237, -1.316, -5.498); force (-0.0048, -0.0020, 0.0002)
C13: at (2.031, 1.308, -0.026); force (0.0020, 0.0006, -0.0099)
C14: at (2.854, 0.626, 2.384); force (-0.0030, 0.0019, -0.0011)
H15: at (4.366, -1.089, 9.297); force (-0.0001, 0.0001, -0.0003)
H16: at (4.804, -2.342, 6.212); force (0.0000, 0.0000, 0.0001)
H17: at (5.569, 0.873, 6.851); force (-0.0002, -0.0002, 0.0000)
H18: at (-2.651, 1.362, 5.548); force (0.0004, -0.0003, 0.0008)
H19: at (-4.094, 2.565, 1.253); force (-0.0008, -0.0009, 0.0005)
H20: at (0.228, 3.214, -4.254); force (-0.0408, -0.0252, 0.0343)
H21: at (-4.218, -0.269, -3.084); force (-0.0139, -0.0213, -0.0105)
H22: at (-3.674, 1.137, -6.044); force (0.0021, 0.0036, 0.0029)
H23: at (-0.878, -5.523, -6.343); force (0.0003, 0.0005, -0.0002)
H24: at (-2.654, -4.965, -3.545); force (-0.0001, 0.0003, -0.0001)
H25: at (-3.943, -4.104, -6.478); force (0.0000, -0.0002, 0.0001)
H26: at (3.358, 1.280, -1.582); force (-0.0012, -0.0001, -0.0007)
H27: at (4.804, 0.104, 2.664); force (0.0002, 0.0003, -0.0006)